Torsional profiles, calculated (isolated molecules, the rest relaxed at each angle, atoms numbered as in the SMILES, hydrogens last, ±0.1 kcal/mol)

CC#C/C=C/C=N/CC#N:

C6-N7-C8-C9 angle (degrees)	relative energy (kcal/mol)
0	0.0
30	1.0
60	2.8
90	2.6
120	1.9
150	2.6
180	3.5
210	2.6
240	1.9
270	2.6
300	2.8
330	1.0

C=CC(C)=N:

C1-C2-C3-C4 angle (degrees)	relative energy (kcal/mol)
0	0.0
30	1.3
60	3.8
90	4.6
120	2.9
150	2.1
180	2.5
210	2.1
240	2.9
270	4.6
300	3.8
330	1.3

O=CC/C=C/F:

O1-C2-C3-C4 angle (degrees)	relative energy (kcal/mol)
0	0.0
30	0.7
60	1.3
90	0.6
120	0.1
150	0.5
180	1.0
210	0.5
240	0.1
270	0.6
300	1.3
330	0.7